Relaxed molecules: calculated positions (Å); atoms in the order of the SMILES, hydrogens last

Positions:
C1 -2.20 0.36 1.95
O2 -2.02 -0.37 0.75
C3 -0.68 -0.39 0.38
C4 -0.43 -0.54 -1.07
C5 0.74 -1.29 -1.55
C6 1.99 -0.93 -1.19
C7 2.26 0.32 -0.50
C8 1.27 1.18 -0.19
C9 -0.14 0.81 -0.34
H10 -3.27 0.34 2.17
H11 -1.87 1.39 1.83
H12 -1.66 -0.10 2.78
H13 -0.01 -0.90 1.07
H14 -1.33 -0.58 -1.67
H15 0.58 -2.12 -2.21
H16 2.83 -1.52 -1.53
H17 3.29 0.61 -0.34
H18 1.50 2.17 0.16
H19 -0.86 1.60 -0.49

Bonds of each atom but hydrogen, with their lengths:
C1: O2 1.42, H10 1.09, H11 1.09, H12 1.09
O2: C1 1.42, C3 1.39
C3: O2 1.39, C4 1.48, C9 1.50, H13 1.09
C4: C3 1.48, C5 1.47, C9 1.56, H14 1.08
C5: C4 1.47, C6 1.35, H15 1.07
C6: C5 1.35, C7 1.45, H16 1.08
C7: C6 1.45, C8 1.35, H17 1.08
C8: C7 1.35, C9 1.47, H18 1.07
C9: C3 1.50, C4 1.56, C8 1.47, H19 1.08

Double bonds: C5=C6, C7=C8

SMILES: CO[C@H]1[C@@H]2C=CC=C[C@@H]21

---

Positions:
N1 1.79 1.75 2.30
C2 1.78 0.90 1.52
C3 1.72 -0.17 0.52
C4 0.50 0.00 -0.41
C5 0.54 -1.04 -1.43
N6 0.56 -1.89 -2.22
C7 -0.82 -0.06 0.37
C8 -2.01 0.16 -0.52
F9 -3.14 0.14 0.23
F10 -1.93 1.39 -1.09
H11 1.67 -1.13 1.02
H12 2.64 -0.15 -0.07
H13 0.57 0.97 -0.91
H14 -0.92 -1.03 0.86
H15 -0.82 0.72 1.14
H16 -2.12 -0.57 -1.32

Bonds of each atom but hydrogen, with their lengths:
N1: C2 1.15
C2: N1 1.15, C3 1.47
C3: C2 1.47, C4 1.54, H11 1.08, H12 1.09
C4: C3 1.54, C5 1.46, C7 1.53, H13 1.09
C5: C4 1.46, N6 1.16
N6: C5 1.16
C7: C4 1.53, C8 1.50, H14 1.09, H15 1.10
C8: C7 1.50, F9 1.36, F10 1.36, H16 1.09
F9: C8 1.36
F10: C8 1.36

Triple bonds: N1#C2, C5#N6

SMILES: N#CC[C@@H](C#N)CC(F)F